# Calculated bonds broken and formed (isolated molecules, 298.15 K, bond dissociation enthalpies in kJ/mol, machine-learned potential, ±2 kJ/mol)

CC(=O)Oc1ncccc1Br + Cl (hydrogen chloride) -> CC(=O)Oc1ncccc1Cl + Br (hydrogen bromide): ΔH 5 kJ/mol
  broken: C-Br in CC(=O)Oc1ncccc1Br 342, Cl-H in Cl (hydrogen chloride) 431
  formed: C-Cl in CC(=O)Oc1ncccc1Cl 403, Br-H in Br (hydrogen bromide) 365